Calculated tautomeric equilibria (isolated molecules, 298.15 K, from a machine-learned potential, ±1.8 kJ/mol):

| tautomer A | tautomer B | ΔH (A to B) (kJ/mol) | ΔG (A to B) (kJ/mol) | B at equilibrium (%) |
| --- | --- | --- | --- | --- |
| OB(O)C1N=C(O)C1C1CC1 | O=C1NC(B(O)O)C1C1CC1 | -59.1 | -59.8 | >99 |
| OB(O)C1NC(O)=C1C1CC1 | O=C1NC(B(O)O)C1C1CC1 | -119.4 | -116.8 | >99 |
| OCC1C(O)=NC1Br | O=C1NC(Br)C1CO | -68.8 | -72.1 | >99 |
| OCC1=C(O)NC1Br | O=C1NC(Br)C1CO | -127.0 | -125.5 | >99 |